Computed electron affinities of radicals (isolated molecules, 298.15 K, ±0.03 eV):

radical	anion	electron affinity (eV)
CC(C)(C)c1ccc2ccc(C([O])=O)nc2c1	CC(C)(C)c1ccc2ccc(C(=O)[O-])nc2c1	3.596